Conformers, calculated (isolated molecules, atoms numbered as in the SMILES, hydrogens last, machine-learned potential, ±0.1 kcal/mol)

CN(C)c1cc2ccc(CN)cc2o1

| conformer | shape | energy above the lowest (kcal/mol) |
| --- | --- | --- |
| 1 | C1-N2-C4-C5 -143°; C8-C9-C10-N11 -93°; C9-C10-N11-H26 -59° | 0.00 |
| 2 | C1-N2-C4-C5 -142°; C8-C9-C10-N11 91°; C9-C10-N11-H26 -57° | 0.02 |
| 3 | C1-N2-C4-C5 8°; C8-C9-C10-N11 -133°; C9-C10-N11-H26 62° | 0.07 |
| 4 | C1-N2-C4-C5 -142°; C8-C9-C10-N11 -51°; C9-C10-N11-H26 179° | 0.31 |

C#CC[C@H]1C(=O)NC(=O)[C@H]1C=C

| conformer | shape | energy above the lowest (kcal/mol) |
| --- | --- | --- |
| 1 | C2-C3-C4-C5 -58°; C8-C10-C11-C12 -127° | 0.00 |
| 2 | C2-C3-C4-C5 173°; C8-C10-C11-C12 0° | 0.17 |
| 3 | C2-C3-C4-C5 -56°; C8-C10-C11-C12 9° | 1.49 |

COCCF

| conformer | shape | energy above the lowest (kcal/mol) |
| --- | --- | --- |
| 1 | C1-O2-C3-C4 -176°; O2-C3-C4-F5 72° | 0.00 |
| 2 | C1-O2-C3-C4 -76°; O2-C3-C4-F5 76° | 0.41 |
| 3 | C1-O2-C3-C4 76°; O2-C3-C4-F5 65° | 1.36 |

CC(=O)Cc1cccc(/C=C/[S@](C)=O)c1

| conformer | shape | energy above the lowest (kcal/mol) |
| --- | --- | --- |
| 1 | C1-C2-C4-C5 -79°; C2-C4-C5-C6 120°; C8-C9-C10-C11 -172°; C10-C11-S12-C13 119° | 0.00 |
| 2 | C1-C2-C4-C5 -80°; C2-C4-C5-C6 123°; C8-C9-C10-C11 -168°; C10-C11-S12-C13 118° | 0.03 |
| 3 | C1-C2-C4-C5 -76°; C2-C4-C5-C6 -68°; C8-C9-C10-C11 -4°; C10-C11-S12-C13 118° | 0.26 |
| 4 | C1-C2-C4-C5 55°; C2-C4-C5-C6 -110°; C8-C9-C10-C11 -9°; C10-C11-S12-C13 117° | 0.77 |
| 5 | C1-C2-C4-C5 164°; C2-C4-C5-C6 -117°; C8-C9-C10-C11 161°; C10-C11-S12-C13 118° | 0.88 |

N[C@H](B(O)O)C(=O)NCCCl

| conformer | shape | energy above the lowest (kcal/mol) |
| --- | --- | --- |
| 1 | H12-N1-C2-B3 -135°; N1-C2-B3-O4 -162°; C2-B3-O4-H15 5°; C2-B3-O5-H16 179°; N1-C2-C6-O7 -179°; hydrogen bond N1-H···O5 2.29 Å; hydrogen bond O4-H···O7 1.90 Å; hydrogen bond N8-H···N1 2.15 Å | 0.00 |
| 2 | H12-N1-C2-B3 -112°; N1-C2-B3-O4 176°; C2-B3-O4-H15 180°; C2-B3-O5-H16 -1°; N1-C2-C6-O7 -9°; hydrogen bond N1-H···O7 2.09 Å; hydrogen bond O5-H···N1 2.07 Å; hydrogen bond N8-H···O4 2.16 Å | 4.41 |
| 3 | H12-N1-C2-B3 -173°; N1-C2-B3-O4 3°; C2-B3-O4-H15 -10°; C2-B3-O5-H16 9°; N1-C2-C6-O7 -167°; hydrogen bond O5-H···O7 2.15 Å | 5.55 |
| 4 | H12-N1-C2-B3 153°; N1-C2-B3-O4 158°; C2-B3-O4-H15 177°; C2-B3-O5-H16 180°; N1-C2-C6-O7 -6°; hydrogen bond N8-H···O4 2.29 Å | 10.92 |
| 5 | H12-N1-C2-B3 178°; N1-C2-B3-O4 -165°; C2-B3-O4-H15 -175°; C2-B3-O5-H16 177°; N1-C2-C6-O7 -28°; hydrogen bond N8-H···O4 2.01 Å | 13.63 |

NNc1ccc2c[nH]nc2n1

| conformer | shape | energy above the lowest (kcal/mol) |
| --- | --- | --- |
| 1 | H12-N1-N2-C3 -24°; N1-N2-C3-C4 168° | 0.00 |
| 2 | H12-N1-N2-C3 -94°; N1-N2-C3-C4 -30° | 2.41 |
| 3 | H12-N1-N2-C3 -85°; N1-N2-C3-C4 31° | 3.03 |